Enthalpies of isomers (computed, isolated molecules, 298.15 K)

C9H10ClNO (±0.2 kcal/mol):

| isomer | ΔH relative to the lowest isomer listed (kcal/mol) |
| --- | --- |
| NC/C(O)=C\c1ccc(Cl)cc1 | 2.5 |
| NC/C(O)=C/c1ccc(Cl)cc1 | 0.0 |

C6H5F2NO2 (±0.2 kcal/mol):

| isomer | ΔH relative to the lowest isomer listed (kcal/mol) |
| --- | --- |
| N#C[C@H]1C[C@@]1(C(=O)O)C(F)F | 0.8 |
| N#C[C@H]1C[C@]1(C(=O)O)C(F)F | 0.0 |

C9H14 (±0.19 kcal/mol):

| isomer | ΔH relative to the lowest isomer listed (kcal/mol) |
| --- | --- |
| C/C=C\C=C/C1CCC1 | 2.6 |
| C/C=C/C=C\C1CCC1 | 1.3 |
| C/C=C\C=C\C1CCC1 | 1.2 |
| C/C=C/C=C/C1CCC1 | 0.0 |

C11H19N3O (±0.2 kcal/mol):

| isomer | ΔH relative to the lowest isomer listed (kcal/mol) |
| --- | --- |
| CN(C)[C@H]1[C@@H](C#N)CCCC[C@H]1C(N)=O | 6.0 |
| CN(C)[C@@H]1[C@H](C(N)=O)CCCC[C@H]1C#N | 2.8 |
| CN(C)[C@H]1[C@H](C#N)CCCC[C@@H]1C(N)=O | 2.1 |
| CN(C)[C@H]1[C@H](C(N)=O)CCCC[C@H]1C#N | 0.0 |

C3H3FN2 (±0.16 kcal/mol):

| isomer | ΔH relative to the lowest isomer listed (kcal/mol) |
| --- | --- |
| N#C[C@H]1N[C@H]1F | 1.6 |
| N#C[C@H]1N[C@@H]1F | 0.0 |

C11H9NO (±0.6 kcal/mol):

| isomer | ΔH relative to the lowest isomer listed (kcal/mol) |
| --- | --- |
| C#Cc1c[nH]c2cc(OC)ccc12 | 50.7 |
| C#Cc1ccc2c(CO)c[nH]c2c1 | 44.2 |
| CC(=O)c1ccc2cccnc2c1 | 0.0 |